## Bonds broken and formed (computed, isolated molecules, 298.15 K, bond dissociation enthalpies in kJ/mol, ±2 kJ/mol)

CC(=O)c1cc(F)no1 + hydrogen bromide (Br) -> CC(=O)Br + Fc1ccon1; broken C-C in CC(=O)c1cc(F)no1 431.6, Br-H in hydrogen bromide (Br) 364.7; formed C-Br in CC(=O)Br 290.0, C-H in Fc1ccon1 497.6; ΔH 796.3 - 787.6 = 8.7 kJ/mol

CC(C)CC=CC1CC1 + hydrogen ([H][H]) -> vinylcyclopropane (C=CC1CC1) + isobutane (CC(C)C); broken C-C in CC(C)CC=CC1CC1 424.7, H-H in hydrogen ([H][H]) 435.4; formed C-H in vinylcyclopropane (C=CC1CC1) 461.5, C-H in isobutane (CC(C)C) 425.8; ΔH 860.1 - 887.3 = -27.2 kJ/mol